# Computed bonds broken and formed (gas phase, 298.15 K, bond dissociation enthalpies in kJ/mol, machine-learned potential, ±2 kJ/mol)

CCC1CCCC1(N)C#CF + O (water) -> OC#CF + CCC1CCCC1N; broken C-C in CCC1CCCC1(N)C#CF 483.3, O-H in O (water) 496.4; formed C-O in OC#CF 491.0, C-H in CCC1CCCC1N 376.5; ΔH 979.7 - 867.5 = 112.2 kJ/mol